**Computed electron affinities of radicals (gas phase, 298.15 K, ±0.5 kcal/mol)**

| radical | anion | electron affinity (kcal/mol) |
| --- | --- | --- |
| COCC=C[CH]C#N | COCC=C[CH-]C#N | 43.2 |
| COCC=C[O] | COCC=C[O-] | 48.9 |
| COCC=CC([NH])=O | COCC=CC([NH-])=O | 68.7 |